**Computed geometry (gas phase, Å, at the energy minimum)**

26
C10H13NO2
H -0.418 1.835 3.034
H -0.674 -1.229 0.897
C 0.684 -1.380 -1.341
H 0.962 -0.428 2.664
O -1.672 -0.599 4.096
N 1.189 0.673 1.270
H 0.988 -2.082 -0.575
C -0.114 0.399 -3.316
H -1.437 1.208 -1.835
C -0.892 1.006 2.501
H 1.636 1.536 1.551
H -0.480 1.786 0.556
H 1.600 0.399 0.385
H 1.293 -0.611 -4.587
C -0.678 0.465 -2.048
O 0.405 -0.856 3.356
H -1.938 -0.164 0.293
H 2.000 -2.200 -2.825
C -0.857 -0.307 0.342
C -0.284 -0.422 -1.044
C -0.261 0.871 1.117
H -1.951 1.239 2.416
C -0.775 -0.225 3.389
C 1.253 -1.449 -2.611
C 0.856 -0.558 -3.600
H -0.434 1.090 -4.084
SMILES: N[C@H](CC(=O)O)Cc1ccccc1

30
C12H13F3N2
C -1.416 -0.554 1.501
H 0.555 -1.184 -1.237
C -0.809 -1.231 0.435
H 2.524 -0.270 -1.790
C -1.103 0.789 1.727
H 2.683 1.173 -2.786
F -2.650 -4.180 3.144
H -1.121 -3.282 -0.118
C 0.708 2.662 -1.726
H -1.560 1.331 2.543
C 2.576 1.962 -0.216
C 1.983 0.587 -2.191
H -0.132 2.331 -2.337
H 0.329 3.356 -0.978
H 0.054 2.427 1.043
C 0.108 -0.627 -0.427
H 3.299 2.493 -0.837
H 3.085 1.127 0.266
C 1.412 1.463 -1.079
N -1.323 -2.508 0.487
C -2.938 -3.767 1.915
H 1.201 0.225 -2.859
C -2.183 -2.526 1.549
H 1.407 3.203 -2.364
F -4.253 -3.587 1.846
C 0.420 0.705 -0.201
H 2.236 2.644 0.562
F -2.617 -4.758 1.066
C -0.197 1.389 0.877
N -2.278 -1.396 2.185
SMILES: CC(C)(C)c1ccc2nc(C(F)(F)F)[nH]c2c1

23
C8H9N3O3
H -1.188 2.007 -1.415
H -0.173 -0.056 -2.238
C 0.826 0.645 0.920
C -1.053 1.712 -0.376
N 3.220 -2.088 0.101
H -3.626 -0.423 -0.246
H -0.838 2.607 0.208
O 3.851 -2.102 1.146
C 1.856 -0.275 1.048
H -3.161 1.877 -0.027
C -2.381 1.125 0.113
C 0.395 -0.119 -1.320
C 1.419 -1.050 -1.211
O -2.449 -0.055 2.069
H -2.052 -0.804 -0.375
O 3.426 -2.828 -0.850
C 2.132 -1.109 -0.024
C 0.085 0.735 -0.260
N -2.264 1.048 1.626
H 2.440 -0.355 1.951
N -2.731 -0.077 -0.565
H 0.594 1.302 1.748
H 1.671 -1.717 -2.020
SMILES: N[C@H](Cc1ccc([N+](=O)[O-])cc1)N=O

17
C7H8N2
C -1.343 -1.069 0.479
H -1.668 -2.055 0.788
H 2.794 -0.938 -0.027
C 0.012 -0.821 0.258
C -0.603 1.434 -0.300
H 1.415 0.715 -0.320
H 2.917 -2.709 0.466
H -2.721 1.803 -0.157
H 0.570 2.853 -1.155
N -0.285 2.750 -0.635
N -2.300 -0.151 0.331
H 0.536 -2.851 0.774
C 2.296 -1.844 0.288
H -1.038 3.264 -1.060
C 0.972 -1.911 0.457
C -1.931 1.068 -0.046
C 0.377 0.464 -0.141
SMILES: C=Cc1cncc(N)c1

24
C8H9N4O2P
C -1.021 -0.777 -0.798
H -2.680 -0.791 0.373
H 0.461 2.603 2.973
C 0.656 0.679 -0.251
H -0.685 -2.016 -2.548
C 2.735 1.198 1.568
C -3.017 -2.202 -1.063
N 3.683 1.239 -1.934
H -4.667 -3.042 -0.889
O -4.189 -2.353 -0.415
H 0.008 0.929 2.571
P 1.295 2.047 0.801
H 3.125 1.856 2.345
N -2.281 -1.234 -0.439
N 0.896 -0.737 -2.181
H 3.522 1.048 0.833
C 1.362 0.220 -1.373
H 2.457 0.244 2.016
C -0.295 -1.246 -1.904
O -2.695 -2.835 -2.035
C 2.648 0.774 -1.706
H -0.874 2.291 1.859
N -0.549 0.164 0.014
C 0.103 1.942 2.184
SMILES: CP(C)c1nc(NC(=O)O)cnc1C#N

46
C13H24FN3O4S
H -0.470 2.209 -3.172
H 0.862 -1.078 -1.795
N 1.947 -1.263 0.845
O -0.024 -2.976 -0.955
H -1.362 -1.594 -2.743
H -3.847 1.633 2.337
H 3.393 2.042 2.545
C 3.183 1.326 1.752
S -2.855 0.571 0.552
H 1.901 0.527 -3.276
C -0.956 -0.009 -1.376
H 1.199 1.686 -0.572
N -0.243 -0.229 0.965
H 3.712 -0.482 1.376
H -2.247 0.972 2.792
H 0.296 0.076 -3.831
H -1.142 -2.030 3.951
C -0.876 -1.482 3.083
H -0.857 1.553 0.080
H 0.038 -3.842 -0.548
C 1.216 -0.013 0.764
H 1.574 0.402 2.845
C -1.645 -1.336 -1.718
C -2.807 1.519 2.038
H 1.734 -1.715 1.730
C -1.389 -2.547 -0.839
H 0.992 2.532 -3.783
C 1.412 0.619 -0.614
O -3.474 1.361 -0.474
H -2.361 2.486 1.826
C 0.838 0.625 -3.053
H 1.597 -1.886 0.122
H -1.633 -2.338 0.201
C -0.622 -0.870 2.070
H -2.725 -1.181 -1.722
O 4.071 0.244 1.907
C -1.124 0.492 0.063
H 3.324 1.839 0.795
H 2.466 0.514 -0.870
H -1.436 0.749 -1.997
C 0.563 -0.034 -1.703
O -3.376 -0.730 0.852
F 0.949 2.052 1.880
C 1.732 0.897 1.884
H -2.047 -3.348 -1.184
N 0.519 2.054 -3.029
SMILES: C#CN1[C@H](S(C)(=O)=O)[C@H](CCO)[C@@H](CN)C[C@@]1(N)[C@H](F)CO